## Conformers (computed, isolated molecules, atoms numbered as in the SMILES, hydrogens last, ±0.1 kcal/mol)

### C#CCCCc1ccccc1

{"conformer": "1", "shape": "C2-C3-C4-C5 61°; C3-C4-C5-C6 61°; C4-C5-C6-C7 77°", "delta_e_kcal_per_mol": 0.00}
{"conformer": "2", "shape": "C2-C3-C4-C5 63°; C3-C4-C5-C6 180°; C4-C5-C6-C7 88°", "delta_e_kcal_per_mol": 0.75}
{"conformer": "3", "shape": "C2-C3-C4-C5 178°; C3-C4-C5-C6 62°; C4-C5-C6-C7 71°", "delta_e_kcal_per_mol": 0.85}
{"conformer": "4", "shape": "C2-C3-C4-C5 180°; C3-C4-C5-C6 180°; C4-C5-C6-C7 89°", "delta_e_kcal_per_mol": 1.09}
{"conformer": "5", "shape": "C2-C3-C4-C5 179°; C3-C4-C5-C6 -180°; C4-C5-C6-C7 78°", "delta_e_kcal_per_mol": 1.14}

### C1CC(CCC[C@@H]2CO2)C1

{"conformer": "1", "shape": "C2-C3-C4-C5 173°; C3-C4-C5-C6 -178°; C4-C5-C6-C7 -178°; C5-C6-C7-C8 145°", "delta_e_kcal_per_mol": 0.00}
{"conformer": "2", "shape": "C2-C3-C4-C5 -63°; C3-C4-C5-C6 -62°; C4-C5-C6-C7 -59°; C5-C6-C7-C8 153°", "delta_e_kcal_per_mol": 0.29}
{"conformer": "3", "shape": "C2-C3-C4-C5 173°; C3-C4-C5-C6 -178°; C4-C5-C6-C7 -178°; C5-C6-C7-C8 -93°", "delta_e_kcal_per_mol": 0.32}
{"conformer": "4", "shape": "C2-C3-C4-C5 -67°; C3-C4-C5-C6 -179°; C4-C5-C6-C7 -180°; C5-C6-C7-C8 -93°", "delta_e_kcal_per_mol": 0.33}
{"conformer": "5", "shape": "C2-C3-C4-C5 -169°; C3-C4-C5-C6 -64°; C4-C5-C6-C7 -175°; C5-C6-C7-C8 143°", "delta_e_kcal_per_mol": 0.43}